**Bond dissociation enthalpy by substituent (calculated, isolated molecules, 298.15 K, from a machine-learned potential, ±0.5 kcal/mol)**

substituent      molecule                       product                               bond dissociation enthalpy (kcal/mol)
fluoro           C=CC(F)OC(=O)CC(F)F            [CH]=C + O=C(CC(F)F)O[CH]F            104.6
amino            C=CC(N)OC(=O)CC(F)F            [CH]=C + N[CH]OC(=O)CC(F)F            99.9
trifluoromethyl  C=CC(OC(=O)CC(F)F)C(F)(F)F     [CH]=C + O=C(CC(F)F)O[CH]C(F)(F)F     101.1
H                C=CCOC(=O)CC(F)F               [CH]=C + [CH2]OC(=O)CC(F)F            99.9
trimethylsilyl   C=CC(OC(=O)CC(F)F)[Si](C)(C)C  [CH]=C + C[Si](C)(C)[CH]OC(=O)CC(F)F  96.0